Electron affinities of radicals, calculated (isolated molecules, 298.15 K, machine-learned potential, ±0.6 kcal/mol)

| radical | anion | electron affinity (kcal/mol) |
| --- | --- | --- |
| N#C[C]1CCC(S)CC1 | N#C[C-]1CCC(S)CC1 | 34.9 |
| [NH]CC1NC1Cl | [NH-]CC1NC1Cl | 35.8 |
| [CH2]C(=O)NCC(=O)c1cccc(C(=O)OC)c1 | [CH2-]C(=O)NCC(=O)c1cccc(C(=O)OC)c1 | 46.2 |
| COC(=O)c1cccc(C(=O)[CH]NC(C)=O)c1 | COC(=O)c1cccc(C(=O)[CH-]NC(C)=O)c1 | 51.2 |
| [NH]c1ccc(NC(=S)NCCO)cc1 | [NH-]c1ccc(NC(=S)NCCO)cc1 | 53.9 |
| N#CC1CCC([S])CC1 | N#CC1CCC([S-])CC1 | 57.5 |
| Nc1ccc([N]C(=S)NCCO)cc1 | Nc1ccc([N-]C(=S)NCCO)cc1 | 65.8 |
| COC(=O)c1cccc(C(=O)C[N]C(C)=O)c1 | COC(=O)c1cccc(C(=O)C[N-]C(C)=O)c1 | 75.6 |
| Nc1ccc(NC(=S)[N]CCO)cc1 | Nc1ccc(NC(=S)[N-]CCO)cc1 | 76.3 |
| COC(=O)C=C[C](C=O)C=O | COC(=O)C=C[C-](C=O)C=O | 76.4 |
| CSC[N]C(=O)c1cccc(C(F)(F)F)c1 | CSC[N-]C(=O)c1cccc(C(F)(F)F)c1 | 78.6 |